# Isomers (calculated, isolated molecules, 298.15 K)

## C5H9BrO (±0.7 kJ/mol)

{"isomer": "OCCC/C=C\\Br", "enthalpy_above_the_lowest_of_these_kj_per_mol": 0.0}
{"isomer": "OCCC/C=C/Br", "enthalpy_above_the_lowest_of_these_kj_per_mol": 5.4}

## C10H15NO3 (±3 kJ/mol)

{"isomer": "NC(=O)[C@H]1C[C@]2(C=O)CCCC[C@@H]2O1", "enthalpy_above_the_lowest_of_these_kj_per_mol": 0.0}
{"isomer": "COC(=O)[C@]12CC[C@H](NC(C)=O)[C@H]1C2", "enthalpy_above_the_lowest_of_these_kj_per_mol": 30.4}

## C7H13BrO (±1.7 kJ/mol)

{"isomer": "CC(=O)C[C@H](Br)C(C)C", "enthalpy_above_the_lowest_of_these_kj_per_mol": 0.0}
{"isomer": "CCC[C@H](Br)CC(C)=O", "enthalpy_above_the_lowest_of_these_kj_per_mol": 3.7}
{"isomer": "CC[C@H]1CCC[C@H](Br)O1", "enthalpy_above_the_lowest_of_these_kj_per_mol": 9.9}
{"isomer": "CC(C)(C)CC(=O)CBr", "enthalpy_above_the_lowest_of_these_kj_per_mol": 16.4}
{"isomer": "CC(C)[C@H]1CO[C@H](Br)C1", "enthalpy_above_the_lowest_of_these_kj_per_mol": 28.9}
{"isomer": "CO[C@@H]1CC[C@@H](Br)CC1", "enthalpy_above_the_lowest_of_these_kj_per_mol": 32.9}
{"isomer": "CO[C@H]1CCC[C@H](Br)C1", "enthalpy_above_the_lowest_of_these_kj_per_mol": 34.1}
{"isomer": "C=C[C@H](Br)CCCCO", "enthalpy_above_the_lowest_of_these_kj_per_mol": 92.7}

## C8H11NO3 (±0.9 kJ/mol)

{"isomer": "CC(=O)[C@H]1C=CCC[C@@H]1[N+](=O)[O-]", "enthalpy_above_the_lowest_of_these_kj_per_mol": 0.0}
{"isomer": "CC(=O)[C@H]1C=CCC[C@H]1[N+](=O)[O-]", "enthalpy_above_the_lowest_of_these_kj_per_mol": 5.2}

## C14H15N2OP (±1.2 kJ/mol)

{"isomer": "C#C/C(=C\\c1c(C)ccc(C#N)c1P(C)C)NO", "enthalpy_above_the_lowest_of_these_kj_per_mol": 0.0}
{"isomer": "C#C/C(=C/c1c(C)ccc(C#N)c1P(C)C)NO", "enthalpy_above_the_lowest_of_these_kj_per_mol": 5.0}

## C9H14 (±0.8 kJ/mol)

{"isomer": "C=C(C)[C@@H]1[C@H]2CCC[C@H]21", "enthalpy_above_the_lowest_of_these_kj_per_mol": 0.0}
{"isomer": "C=C(C)[C@H]1[C@H]2CCC[C@H]21", "enthalpy_above_the_lowest_of_these_kj_per_mol": 10.5}

## C5H12O2S (±1.5 kJ/mol)

{"isomer": "CC(C)CC(O)(O)S", "enthalpy_above_the_lowest_of_these_kj_per_mol": 0.0}
{"isomer": "CC[C@](O)(CS)OC", "enthalpy_above_the_lowest_of_these_kj_per_mol": 28.2}
{"isomer": "COCC[C@H](O)SC", "enthalpy_above_the_lowest_of_these_kj_per_mol": 78.9}
{"isomer": "COC[C@H](O)CSC", "enthalpy_above_the_lowest_of_these_kj_per_mol": 85.7}
{"isomer": "COCCSCOC", "enthalpy_above_the_lowest_of_these_kj_per_mol": 141.9}

## C8H16N2O4 (±3 kJ/mol)

{"isomer": "CC(=O)O[C@H](CCN)C(=O)NCCO", "enthalpy_above_the_lowest_of_these_kj_per_mol": 0.0}
{"isomer": "CO[C@H]1N[C@@H](NC(C)=O)C[C@]1(O)OC", "enthalpy_above_the_lowest_of_these_kj_per_mol": 65.4}
{"isomer": "N[C@H]1C[C@@H](NO)CC[C@@]1(CO)C(=O)O", "enthalpy_above_the_lowest_of_these_kj_per_mol": 122.6}
{"isomer": "COC(=O)[C@H]1CO[C@H](NO)[C@@H](CN)C1", "enthalpy_above_the_lowest_of_these_kj_per_mol": 207.2}
{"isomer": "CC(C)(C)[C@H](CO)C(=O)NC[N+](=O)[O-]", "enthalpy_above_the_lowest_of_these_kj_per_mol": 254.5}
{"isomer": "CO[C@]1(C(N)=O)CC[C@]1(CCO)NO", "enthalpy_above_the_lowest_of_these_kj_per_mol": 258.1}